# Computed conformers (gas phase, atoms numbered as in the SMILES, hydrogens last, ±0.4 kJ/mol)

## C[C@@]1(Cl)CC[C@@H]([N+](=O)[O-])CC[C@@H]1C#N

| conformer | shape | energy above the lowest (kJ/mol) |
| --- | --- | --- |
| 1 | C5-C6-N7-O8 72° | 0.00 |
| 2 | C5-C6-N7-O8 56° | 0.88 |
| 3 | C5-C6-N7-O8 57° | 6.08 |
| 4 | C5-C6-N7-O8 53° | 9.14 |
| 5 | C5-C6-N7-O8 73° | 23.56 |

## C[C@@]1(Cl)CC[C@H]([N+](=O)[O-])CC[C@@H]1C#N

| conformer | shape | energy above the lowest (kJ/mol) |
| --- | --- | --- |
| 1 | C5-C6-N7-O8 -93° | 0.00 |
| 2 | C5-C6-N7-O8 117° | 5.79 |
| 3 | C5-C6-N7-O8 -75° | 7.42 |
| 4 | C5-C6-N7-O8 -53° | 10.18 |
| 5 | C5-C6-N7-O8 -70° | 12.89 |

## NCNN(/C(=N\c1cccnc1)S(N)(=O)=O)c1cnsc1

| conformer | shape | energy above the lowest (kJ/mol) |
| --- | --- | --- |
| 1 | H22-N1-C2-N3 -61°; N1-C2-N3-N4 62°; C2-N3-N4-C5 -118°; N3-N4-C5-N6 -146°; C5-N6-C7-C8 48°; hydrogen bond N3-H···O15 2.05 Å | 0.00 |
| 2 | H22-N1-C2-N3 62°; N1-C2-N3-N4 -60°; C2-N3-N4-C5 119°; N3-N4-C5-N6 142°; C5-N6-C7-C8 -45°; hydrogen bond N3-H···O15 2.06 Å | 1.17 |
| 3 | H22-N1-C2-N3 76°; N1-C2-N3-N4 53°; C2-N3-N4-C5 -63°; N3-N4-C5-N6 144°; C5-N6-C7-C8 -39°; hydrogen bond N3-H···O16 2.14 Å | 13.01 |
| 4 | H22-N1-C2-N3 -69°; N1-C2-N3-N4 174°; C2-N3-N4-C5 -57°; N3-N4-C5-N6 -26°; C5-N6-C7-C8 131° | 22.95 |
| 5 | H22-N1-C2-N3 -162°; N1-C2-N3-N4 179°; C2-N3-N4-C5 134°; N3-N4-C5-N6 -52°; C5-N6-C7-C8 -82° | 31.19 |

## Cc1ccc([C@@H](O)/C=C/Cc2ccccc2)cc1

| conformer | shape | energy above the lowest (kJ/mol) |
| --- | --- | --- |
| 1 | C4-C5-C6-O7 -6°; C5-C6-O7-H25 173°; C5-C6-C8-C9 117°; C8-C9-C10-C11 112°; C9-C10-C11-C12 119° | 0.00 |
| 2 | C4-C5-C6-O7 -6°; C5-C6-O7-H25 174°; C5-C6-C8-C9 117°; C8-C9-C10-C11 113°; C9-C10-C11-C12 121° | 0.05 |
| 3 | C4-C5-C6-O7 178°; C5-C6-O7-H25 175°; C5-C6-C8-C9 118°; C8-C9-C10-C11 113°; C9-C10-C11-C12 117° | 0.09 |
| 4 | C4-C5-C6-O7 178°; C5-C6-O7-H25 172°; C5-C6-C8-C9 121°; C8-C9-C10-C11 -2°; C9-C10-C11-C12 88° | 2.17 |
| 5 | C4-C5-C6-O7 144°; C5-C6-O7-H25 -51°; C5-C6-C8-C9 113°; C8-C9-C10-C11 115°; C9-C10-C11-C12 130° | 2.56 |

## Cc1ccc([C@@H](O)/C=C\Cc2ccccc2)cc1

| conformer | shape | energy above the lowest (kJ/mol) |
| --- | --- | --- |
| 1 | C4-C5-C6-O7 144°; C5-C6-O7-H25 168°; C5-C6-C8-C9 114°; C8-C9-C10-C11 -110°; C9-C10-C11-C12 39° | 0.00 |
| 2 | C4-C5-C6-O7 171°; C5-C6-O7-H25 166°; C5-C6-C8-C9 130°; C8-C9-C10-C11 102°; C9-C10-C11-C12 90° | 2.11 |
| 3 | C4-C5-C6-O7 165°; C5-C6-O7-H25 167°; C5-C6-C8-C9 123°; C8-C9-C10-C11 110°; C9-C10-C11-C12 85° | 2.73 |
| 4 | C4-C5-C6-O7 -167°; C5-C6-O7-H25 171°; C5-C6-C8-C9 -64°; C8-C9-C10-C11 114°; C9-C10-C11-C12 -108° | 2.77 |
| 5 | C4-C5-C6-O7 -21°; C5-C6-O7-H25 179°; C5-C6-C8-C9 139°; C8-C9-C10-C11 78°; C9-C10-C11-C12 67° | 2.92 |

## c1coc(-c2ccc(C3CCC3)s2)c1

| conformer | shape | energy above the lowest (kJ/mol) |
| --- | --- | --- |
| 1 | O3-C4-C5-C6 0°; C7-C8-C9-C10 127° | 0.00 |
| 2 | O3-C4-C5-C6 0°; C7-C8-C9-C10 -9° | 1.73 |
| 3 | O3-C4-C5-C6 0°; C7-C8-C9-C10 52° | 2.82 |
| 4 | O3-C4-C5-C6 171°; C7-C8-C9-C10 -7° | 3.67 |
| 5 | O3-C4-C5-C6 0°; C7-C8-C9-C10 -130° | 5.65 |